# Bond dissociation enthalpies of O=C(O)c1ccc2ccc(S)nc2c1, computed (isolated molecules, 298.15 K, from a machine-learned potential, ±0.6 kcal/mol)

bond: radicals formed, bond dissociation enthalpy (kcal/mol)
C-H: O=C(O)c1[c]c2nc(S)ccc2cc1 + [H], 116.1
C-H: O=C(O)c1[c]cc2ccc(S)nc2c1 + [H], 114.8
C-H: O=C(O)c1ccc2c[c]c(S)nc2c1 + [H], 113.7
C-H: O=C(O)c1c[c]c2ccc(S)nc2c1 + [H], 113.3
C-H: O=C(O)c1ccc2[c]cc(S)nc2c1 + [H], 112.9
O-H: [O]C(=O)c1ccc2ccc(S)nc2c1 + [H], 109.8
C-O: O=[C]c1ccc2ccc(S)nc2c1 + [OH], 109.6
C-C: O=[C]O + Sc1ccc2cc[c]cc2n1, 106.5
S-H: O=C(O)c1ccc2ccc([S])nc2c1 + [H], 87.3
C-S: O=C(O)c1ccc2cc[c]nc2c1 + [SH], 84.9